# Computed conformers (isolated molecules, atoms numbered as in the SMILES, hydrogens last, from a machine-learned potential, ±0.1 kcal/mol)

## CN(C)[C@H](Br)CCC(F)F

conformer: shape, relative energy (kcal/mol)
1: C1-N2-C4-Br5 69°; N2-C4-C6-C7 -166°; C4-C6-C7-C8 180°; C6-C7-C8-F9 180°, 0.00
2: C1-N2-C4-Br5 64°; N2-C4-C6-C7 -65°; C4-C6-C7-C8 76°; C6-C7-C8-F9 59°, 0.01
3: C1-N2-C4-Br5 69°; N2-C4-C6-C7 -168°; C4-C6-C7-C8 81°; C6-C7-C8-F9 -59°, 0.43
4: C1-N2-C4-Br5 65°; N2-C4-C6-C7 -55°; C4-C6-C7-C8 -71°; C6-C7-C8-F9 -55°, 0.56
5: C1-N2-C4-Br5 59°; N2-C4-C6-C7 -81°; C4-C6-C7-C8 51°; C6-C7-C8-F9 -83°, 2.83

## CN(C)[C@H](Br)CCCF

1: C1-N2-C4-Br5 -66°; N2-C4-C6-C7 -58°; C4-C6-C7-C8 -180°; C6-C7-C8-F9 -63°, 0.00
2: C1-N2-C4-Br5 66°; N2-C4-C6-C7 -53°; C4-C6-C7-C8 -54°; C6-C7-C8-F9 -55°, 0.18
3: C1-N2-C4-Br5 -65°; N2-C4-C6-C7 -166°; C4-C6-C7-C8 174°; C6-C7-C8-F9 61°, 0.54
4: C1-N2-C4-Br5 -66°; N2-C4-C6-C7 -165°; C4-C6-C7-C8 78°; C6-C7-C8-F9 -64°, 0.82
5: C1-N2-C4-Br5 68°; N2-C4-C6-C7 -150°; C4-C6-C7-C8 -70°; C6-C7-C8-F9 -171°, 2.28

## CN(C)[C@H](Br)CCCc1ccccc1

1: C1-N2-C4-Br5 67°; N2-C4-C6-C7 -54°; C4-C6-C7-C8 -58°; C6-C7-C8-C9 -57°; C7-C8-C9-C10 113°, 0.00
2: C1-N2-C4-Br5 67°; N2-C4-C6-C7 -55°; C4-C6-C7-C8 -58°; C6-C7-C8-C9 -176°; C7-C8-C9-C10 95°, 0.25

## CN(C)[C@H](Br)CC[S@](C)=O

1: C1-N2-C4-Br5 69°; N2-C4-C6-C7 -59°; C4-C6-C7-S8 148°; C6-C7-S8-C9 61°, 0.00
2: C1-N2-C4-Br5 69°; N2-C4-C6-C7 -170°; C4-C6-C7-S8 63°; C6-C7-S8-C9 173°, 0.08
3: C1-N2-C4-Br5 64°; N2-C4-C6-C7 -65°; C4-C6-C7-S8 81°; C6-C7-S8-C9 164°, 0.57
4: C1-N2-C4-Br5 66°; N2-C4-C6-C7 -56°; C4-C6-C7-S8 -174°; C6-C7-S8-C9 175°, 0.90
5: C1-N2-C4-Br5 -68°; N2-C4-C6-C7 -167°; C4-C6-C7-S8 77°; C6-C7-S8-C9 72°, 0.98